Computed enthalpies of isomers (gas phase, 298.15 K):

**C12H11F3O (±3 kJ/mol)**

isomer: relative enthalpy (kJ/mol)
CC(=O)/C=C/Cc1ccc(C(F)(F)F)cc1: 0.0
Cc1ccc([C@H](C=O)/C=C/C(F)(F)F)cc1: 30.0
FC(F)(F)O/C=C\C=C\Cc1ccccc1: 60.9
CO/C=C/C=C/c1ccc(C(F)(F)F)cc1: 78.5
FC(F)(F)c1ccc(C/C=C/[C@H]2CO2)cc1: 127.3

**C15H20N4S (±4 kJ/mol)**

Cc1nnc(CCC[C@H]2CCNS2)c2c(N)cccc12: 0.0
CC(C)c1cc(/N=N/c2csnn2)cc(C(C)(C)C)c1: 91.1
C(#C[C@H]1CC[C@H]2NCN[C@H]2N1)[C@@H]1CCc2scnc2C1: 91.6
C#C[C@H]1NC[C@@](C#Cc2cn[nH]n2)(C(C)C)CCCS1: 363.2

**C10H19N (±0.9 kJ/mol)**

C1CCN[C@H]2CCC[C@@H]2CC1: 0.0
C1CCN[C@H]2CCC[C@H]2CC1: 5.7

**C11H16O4 (±1 kJ/mol)**

C=C[C@H](CC(=O)O)C[C@H](C=C)OC(C)=O: 0.0
C=C[C@H](CC(=O)O)C[C@@H](C=C)OC(C)=O: 1.4

**C8H9N7O3 (±3 kJ/mol)**

N[C@H](O)c1cn(C(=O)NC(=O)c2ncc[nH]2)nn1: 0.0
COC(=O)c1nncnc1NCc1noc(N)n1: 140.2
CC(=O)c1[nH]nnc1NCC(=O)Nc1nnco1: 140.9
CN(C)c1cnnc(OC(=O)c2nnon2)c1N: 384.1
C/C(=N\c1cnon1)n1cnnc1CC[N+](=O)[O-]: 550.7

**C12H14BrN5O2S2 (±1.3 kJ/mol)**

N[C@H]1[C@H](Br)[C@@H](CSc2cnnc3ncccc23)[C@@H]1S(N)(=O)=O: 0.0
N[C@H]1[C@@H](Br)[C@H](CSc2cnnc3ncccc23)[C@H]1S(N)(=O)=O: 9.9
N[C@H]1[C@@H](Br)[C@H](CSc2cnnc3ncccc23)[C@@H]1S(N)(=O)=O: 16.8
N[C@H]1[C@@H](Br)[C@@H](CSc2cnnc3ncccc23)[C@H]1S(N)(=O)=O: 21.5

**C9H12NO2P (±2 kJ/mol)**

CP(C)(=O)c1cccc(C(N)=O)c1: 0.0
CP(C)Cc1cccc([N+](=O)[O-])c1: 443.8
CP(C)[C@H](c1ccccc1)[N+](=O)[O-]: 452.6
CCC[P@H]c1ccc([N+](=O)[O-])cc1: 480.8

**C8H11NO2 (±0.9 kJ/mol)**

C=C/C=C(\CC)C(=O)C(N)=O: 0.0
C=C/C=C(/CC)C(=O)C(N)=O: 12.7